Electron affinities of radicals, calculated (isolated molecules, 298.15 K, ±2 kJ/mol):

radical: anion | electron affinity (kJ/mol)
- C=CCC1CC[C](C(N)=O)CC1: C=CCC1CC[C-](C(N)=O)CC1 | 134
- CN(C)C1=C[N]C=N1: CN(C)c1c[n-]cn1 | 182
- CC=CC(=O)[CH]C(=O)OC: CC=CC(=O)[CH-]C(=O)OC | 271
- C=CCC1CCC(C([NH])=O)CC1: C=CCC1CCC(C([NH-])=O)CC1 | 280